# Electron affinities of radicals, computed (gas phase, 298.15 K, from a machine-learned potential, ±2 kJ/mol)

| radical | anion | electron affinity (kJ/mol) |
| --- | --- | --- |
| CCCNC(=O)[CH]CO | CCCNC(=O)[CH-]CO | 170.3 |
| C=CS(=O)(=O)[CH]CC(=O)OC | C=CS(=O)(=O)[CH-]CC(=O)OC | 223.5 |
| C=CS(=O)(=O)C[CH]C(=O)OC | C=CS(=O)(=O)C[CH-]C(=O)OC | 239.4 |
| CCC[N]C(=O)CCO | CCC[N-]C(=O)CCO | 298.1 |